**Enthalpies of isomers, calculated (gas phase, 298.15 K)**

C8H13FO2 (±0.2 kcal/mol)

isomer: ΔH relative to the lowest isomer listed (kcal/mol)
F[C@H]1OCC[C@H]2CCOC[C@H]21: 3.4
F[C@H]1OCC[C@H]2CCOC[C@@H]21: 2.4
F[C@H]1OCC[C@@H]2CCOC[C@@H]21: 1.7
F[C@H]1OCC[C@@H]2CCOC[C@H]21: 0.0

C14H20N8O (±0.3 kcal/mol)

C/C(=N/c1ccc(Oc2n[nH]c(N)n2)cc1)[C@]1(NN)CC[C@@H]1N: 4.3
C/C(=N/c1ccc(Oc2n[nH]c(N)n2)cc1)[C@]1(NN)CC[C@H]1N: 0.6
C/C(=N\c1ccc(Oc2n[nH]c(N)n2)cc1)[C@]1(NN)CC[C@H]1N: 0.3
C/C(=N\c1ccc(Oc2n[nH]c(N)n2)cc1)[C@]1(NN)CC[C@@H]1N: 0.0

C11H9NO (±0.6 kcal/mol)

COCc1ccccc1C#CC#N: 62.4
C=Cc1cc(-c2ccccc2)no1: 46.9
O/N=C/c1cccc2ccccc12: 36.1
C(=C\c1ccoc1)/c1cccnc1: 35.4
O/N=C/c1ccc2ccccc2c1: 33.5
C(=C\c1ccccn1)/c1ccoc1: 32.9
c1ccc(Oc2ccncc2)cc1: 17.9
c1cc2ccc3c(c2cn1)OCC3: 10.0
c1cc2ccc3c(c2cn1)CCO3: 9.8
c1ccc2c3c(cnc2c1)CCO3: 7.8
c1ccc2c3c(ncc2c1)OCC3: 6.7
CC(=O)c1cc2ccccc2cn1: 0.0